Electron affinities of radicals (calculated, gas phase, 298.15 K, ±2 kJ/mol):

radical	anion	electron affinity (kJ/mol)
N#C[CH]C1CCOC1=O	N#C[CH-]C1CCOC1=O	192.9
N#CC[C]1CCOC1=O	N#CC[C-]1CCOC1=O	216.4